Computed conformers (gas phase, atoms numbered as in the SMILES, hydrogens last, machine-learned potential, ±0.1 kcal/mol)

O=C(O)[C@@H]1CC[C@@H](Cl)C[C@@H]1O:

{"conformer": "1", "shape": "O1-C2-O3-H12 -1°; O1-C2-C4-C5 110°; C9-C10-O11-H22 178°; C2 on C4 equatorial; Cl8 on C7 equatorial; O11 on C10 axial; hydrogen bond O11-H···O1 2.06 Å", "delta_e_kcal_per_mol": 0.00}
{"conformer": "2", "shape": "O1-C2-O3-H12 0°; O1-C2-C4-C5 -75°; C9-C10-O11-H22 179°; C2 on C4 equatorial; Cl8 on C7 equatorial; O11 on C10 axial", "delta_e_kcal_per_mol": 2.66}
{"conformer": "3", "shape": "O1-C2-O3-H12 176°; O1-C2-C4-C5 -17°; C9-C10-O11-H22 53°; C2 on C4 axial; Cl8 on C7 axial; O11 on C10 equatorial; hydrogen bond O3-H···O11 1.76 Å", "delta_e_kcal_per_mol": 3.20}
{"conformer": "4", "shape": "O1-C2-O3-H12 2°; O1-C2-C4-C5 47°; C9-C10-O11-H22 178°; C2 on C4 axial; Cl8 on C7 axial; O11 on C10 equatorial", "delta_e_kcal_per_mol": 3.70}
{"conformer": "5", "shape": "O1-C2-O3-H12 -178°; O1-C2-C4-C5 -92°; C9-C10-O11-H22 70°; C2 on C4 equatorial; Cl8 on C7 equatorial; O11 on C10 axial; hydrogen bond O3-H···O11 1.79 Å", "delta_e_kcal_per_mol": 4.52}

O=C(O)[C@@H]1CC[C@H](Cl)C[C@@H]1O:

{"conformer": "1", "shape": "O1-C2-O3-H12 1°; O1-C2-C4-C5 132°; C9-C10-O11-H22 -65°; C2 on C4 axial; Cl8 on C7 equatorial; O11 on C10 equatorial; hydrogen bond O11-H···O1 2.06 Å", "delta_e_kcal_per_mol": 0.00}
{"conformer": "2", "shape": "O1-C2-O3-H12 2°; O1-C2-C4-C5 2°; C9-C10-O11-H22 -45°; C2 on C4 equatorial; Cl8 on C7 axial; O11 on C10 axial", "delta_e_kcal_per_mol": 1.53}
{"conformer": "3", "shape": "O1-C2-O3-H12 0°; O1-C2-C4-C5 -19°; C9-C10-O11-H22 -72°; C2 on C4 axial; Cl8 on C7 equatorial; O11 on C10 equatorial", "delta_e_kcal_per_mol": 1.86}
{"conformer": "4", "shape": "O1-C2-O3-H12 -2°; O1-C2-C4-C5 -171°; C9-C10-O11-H22 -42°; C2 on C4 equatorial; Cl8 on C7 axial; O11 on C10 axial", "delta_e_kcal_per_mol": 2.53}
{"conformer": "5", "shape": "O1-C2-O3-H12 1°; O1-C2-C4-C5 64°; C9-C10-O11-H22 45°; C2 on C4 axial; Cl8 on C7 equatorial; O11 on C10 equatorial", "delta_e_kcal_per_mol": 3.10}

O=C[C@@H]1CC[C@H](C=O)[C@H](c2ccccc2)C1:

{"conformer": "1", "shape": "O1-C2-C3-C4 123°; C5-C6-C7-O8 6°; C6-C9-C10-C11 -112°; C2 on C3 equatorial; C7 on C6 axial; C10 on C9 equatorial", "delta_e_kcal_per_mol": 0.00}
{"conformer": "2", "shape": "O1-C2-C3-C4 -119°; C5-C6-C7-O8 3°; C6-C9-C10-C11 -109°; C2 on C3 equatorial; C7 on C6 axial; C10 on C9 equatorial", "delta_e_kcal_per_mol": 0.66}
{"conformer": "3", "shape": "O1-C2-C3-C4 -2°; C5-C6-C7-O8 5°; C6-C9-C10-C11 -102°; C2 on C3 equatorial; C7 on C6 axial; C10 on C9 equatorial", "delta_e_kcal_per_mol": 0.79}

O=[N+]([O-])[C@@H]1C[C@@H](C(F)(F)F)CC[C@@H]1S:

{"conformer": "1", "shape": "O1-N2-C4-C5 -94°; C5-C6-C7-F8 -59°; C12-C13-S14-H24 -58°; N2 on C4 axial; C7 on C6 equatorial; S14 on C13 equatorial", "delta_e_kcal_per_mol": 0.00}
{"conformer": "2", "shape": "O1-N2-C4-C5 -118°; C5-C6-C7-F8 62°; C12-C13-S14-H24 175°; N2 on C4 axial; C7 on C6 equatorial; S14 on C13 equatorial", "delta_e_kcal_per_mol": 1.20}
{"conformer": "3", "shape": "O1-N2-C4-C5 52°; C5-C6-C7-F8 -178°; C12-C13-S14-H24 52°; N2 on C4 axial; C7 on C6 equatorial; S14 on C13 equatorial", "delta_e_kcal_per_mol": 2.11}
{"conformer": "4", "shape": "O1-N2-C4-C5 -178°; C5-C6-C7-F8 -57°; C12-C13-S14-H24 -58°; N2 on C4 equatorial; C7 on C6 axial; S14 on C13 axial", "delta_e_kcal_per_mol": 2.29}
{"conformer": "5", "shape": "O1-N2-C4-C5 146°; C5-C6-C7-F8 -54°; C12-C13-S14-H24 170°", "delta_e_kcal_per_mol": 5.71}